Conformers (calculated, isolated molecules, atoms numbered as in the SMILES, hydrogens last, ±0.1 kcal/mol):

O=C(O)[C@H]1N[C@@H]1S(=O)(=O)Nc1ncn(/C=N\O)n1:

conformer: shape | ΔE (kcal/mol)
1: O1-C2-O3-H19 -168°; O1-C2-C4-N5 8°; N5-C6-S7-O8 -42°; C6-S7-N10-C11 90°; S7-N10-C11-N12 -62°; hydrogen bond O3-H···N12 1.92 Å | 0.00
2: O1-C2-O3-H19 0°; O1-C2-C4-N5 -22°; N5-C6-S7-O8 86°; C6-S7-N10-C11 77°; S7-N10-C11-N12 150° | 0.53
3: O1-C2-O3-H19 0°; O1-C2-C4-N5 -39°; N5-C6-S7-O8 -40°; C6-S7-N10-C11 -88°; S7-N10-C11-N12 35°; hydrogen bond N5-H···N12 2.27 Å | 0.75
4: O1-C2-O3-H19 -175°; O1-C2-C4-N5 177°; N5-C6-S7-O8 -32°; C6-S7-N10-C11 -78°; S7-N10-C11-N12 37°; hydrogen bond O3-H···N5 2.02 Å | 2.03
5: O1-C2-O3-H19 -175°; O1-C2-C4-N5 178°; N5-C6-S7-O8 105°; C6-S7-N10-C11 -58°; S7-N10-C11-N12 -178°; hydrogen bond O3-H···N5 2.02 Å | 2.25

O=C(O)[C@H]1N[C@]2(F)C[C@@H](Br)O[C@@H](F)[C@@H]2CC[C@@H]1F:

1: O1-C2-O3-H19 0°; O1-C2-C4-N5 29°; N5 on C6 axial; F7 on C6 equatorial; Br10 on C9 equatorial; F13 on C12 equatorial; C15 on C14 equatorial | 0.00
2: O1-C2-O3-H19 0°; O1-C2-C4-N5 28° | 0.61
3: O1-C2-O3-H19 174°; O1-C2-C4-N5 -160°; N5 on C6 equatorial; F7 on C6 axial; Br10 on C9 axial; F13 on C12 axial; C15 on C14 axial; hydrogen bond O3-H···N5 2.21 Å | 0.93
4: O1-C2-O3-H19 1°; O1-C2-C4-N5 -142° | 1.41
5: O1-C2-O3-H19 178°; O1-C2-C4-N5 11° | 1.49

O=C(O)[C@H]1N[C@@]2(F)C[C@H](Br)O[C@H](F)[C@H]2CC[C@H]1F:

1: O1-C2-O3-H19 -1°; O1-C2-C4-N5 5°; hydrogen bond N5-H···O1 2.12 Å | 0.00
2: O1-C2-O3-H19 1°; O1-C2-C4-N5 -173° | 2.03
3: O1-C2-O3-H19 1°; O1-C2-C4-N5 -169°; N5 on C6 axial; F7 on C6 equatorial; Br10 on C9 equatorial; F13 on C12 equatorial; C15 on C14 equatorial | 3.50
4: O1-C2-O3-H19 -1°; O1-C2-C4-N5 5°; hydrogen bond N5-H···O1 2.12 Å | 5.11